**Isomers of C10H14FNO, computed (gas phase, 298.15 K, from a machine-learned potential, ±0.6 kcal/mol)**

isomer: ΔH relative to the lowest isomer listed (kcal/mol)
- C[N+](C)([O-])CCc1ccc(F)cc1: 53.9
- NC[C@@H](CO)Cc1ccc(F)cc1: 0.0